# Electron affinities of radicals (calculated, isolated molecules, 298.15 K, ±2 kJ/mol)

radical: anion; electron affinity (kJ/mol)
COC(=O)[C](O)NC(C)=O: COC(=O)[C-](O)NC(C)=O; 134.4
COC(=O)C([O])NC(C)=O: COC(=O)C([O-])NC(C)=O; 291.1
COC(=O)C(O)[N]C(C)=O: COC(=O)C(O)[N-]C(C)=O; 308.1
[CH2]C(=O)NC(O)C(=O)OC: [CH2-]C(=O)NC(O)C(=O)OC; 197.6